Conformers (computed, gas phase, atoms numbered as in the SMILES, hydrogens last, ±0.004 eV):

C/C=C/C=C\c1ccc(OC)cc1:

conformer	shape	energy above the lowest (eV)
1	C2-C3-C4-C5 -177°; C4-C5-C6-C7 40°; C8-C9-O10-C11 -1°	0.000
2	C2-C3-C4-C5 -176°; C4-C5-C6-C7 -143°; C8-C9-O10-C11 0°	0.000
3	C2-C3-C4-C5 -39°; C4-C5-C6-C7 -45°; C8-C9-O10-C11 -2°	0.176

C/C=C\C=C/c1ccc(OC)cc1:

conformer	shape	energy above the lowest (eV)
1	C2-C3-C4-C5 -171°; C4-C5-C6-C7 -144°; C8-C9-O10-C11 180°	0.000
2	C2-C3-C4-C5 -172°; C4-C5-C6-C7 37°; C8-C9-O10-C11 -180°	0.002